# Bonds broken and formed, computed (gas phase, 298.15 K, bond dissociation enthalpies in kJ/mol, ±1.8 kJ/mol)

CC(F)N=O + ClCl (chlorine) -> Cl (hydrogen chloride) + O=NC(F)CCl: ΔH -99.4 kJ/mol
  broken: H-C in CC(F)N=O 423.6, Cl-Cl in ClCl (chlorine) 242.0
  formed: H-Cl in Cl (hydrogen chloride) 431.1, C-Cl in O=NC(F)CCl 333.9